# Enthalpies of isomers of C5H9F2N, calculated (isolated molecules, 298.15 K, machine-learned potential, ±0.18 kcal/mol)

{"isomer": "N[C@H]1CC[C@H]1C(F)F", "relative_enthalpy_kcal_per_mol": 0.9}
{"isomer": "N[C@H]1CC[C@@H]1C(F)F", "relative_enthalpy_kcal_per_mol": 0.0}